**Calculated enthalpies of isomers (gas phase, 298.15 K, ±0.3 kcal/mol)**

C17H23FN4O:

{"isomer": "C=Cc1ccc([C@@](CF)(OCc2nnc[nH]2)[C@H](CC)CN)cc1", "enthalpy_above_the_lowest_of_these_kcal_per_mol": 0.0}
{"isomer": "C=Cc1ccc([C@@](CF)(OCc2nnc[nH]2)[C@@H](CC)CN)cc1", "enthalpy_above_the_lowest_of_these_kcal_per_mol": 0.4}

C4H4N2O3:

{"isomer": "O/N=C/c1conc1O", "enthalpy_above_the_lowest_of_these_kcal_per_mol": 0.0}
{"isomer": "O/N=C\\c1conc1O", "enthalpy_above_the_lowest_of_these_kcal_per_mol": 0.2}

C14H15F:

{"isomer": "C=C[C@@H]1C=CCC[C@@H]1c1ccc(F)cc1", "enthalpy_above_the_lowest_of_these_kcal_per_mol": 0.7}
{"isomer": "C=C[C@@H]1C=CCC[C@H]1c1ccc(F)cc1", "enthalpy_above_the_lowest_of_these_kcal_per_mol": 0.0}

C9H7BrClN3O5:

{"isomer": "Cc1nnc(C(=O)O[C@@H](Cl)/C=N/O)c(Br)c1C(=O)O", "enthalpy_above_the_lowest_of_these_kcal_per_mol": 0.0}
{"isomer": "Cc1nnc(C(=O)O[C@@H](Cl)/C=N\\O)c(Br)c1C(=O)O", "enthalpy_above_the_lowest_of_these_kcal_per_mol": 1.1}